Electron affinities of radicals, calculated (gas phase, 298.15 K, ±1.9 kJ/mol)

radical	anion	electron affinity (kJ/mol)
CN([O])c1nnns1	CN([O-])c1nnns1	221
[O]OCC(F)(F)F	[O-]OCC(F)(F)F	180
[NH]C1CCN(S)CC1	[NH-]C1CCN(S)CC1	104
NC1CCN([S])CC1	NC1CCN([S-])CC1	133
CC([NH])c1nn[nH]n1	CC([NH-])c1nn[nH]n1	117
CC(N)C1=N[N]N=N1	CC(N)c1nn[n-]n1	387
C[C]1CC(F)OC1=O	C[C-]1CC(F)OC1=O	181
C=C=CC[NH]	C=C=CC[NH-]	97